Distorted molecules, calculated positions (Å) and forces (eV/Å, ±0.009). Atoms in the order of the SMILES, hydrogens last

# O=[N+]([O-])c1ccc(CCc2ccco2)cc1

Energy above the relaxed shape: 1.769 eV

atom x y z Fx Fy Fz
O1 4.118 0.450 2.715 -0.196 2.160 -1.474
N2 3.495 1.202 1.899 -0.513 -3.822 1.821
O3 3.846 2.160 1.305 2.225 2.281 -0.565
C4 2.174 0.774 1.587 -2.500 -3.472 2.892
C5 1.337 1.487 0.808 0.187 1.764 -2.027
C6 0.050 1.052 0.533 -1.199 0.409 0.397
C7 -0.503 -0.092 1.172 -0.426 1.861 -0.990
C8 -1.901 -0.540 0.877 0.801 1.110 -1.270
C9 -1.888 -1.446 -0.384 -4.512 -0.819 2.222
C10 -1.429 -0.802 -1.549 2.385 1.598 -3.111
C11 -0.304 -0.973 -2.351 -3.592 2.762 -0.273
C12 -0.364 0.031 -3.372 -3.789 1.359 2.301
C13 -1.547 0.835 -3.092 5.139 -5.426 1.157
O14 -2.079 0.316 -1.956 -1.507 0.641 -0.021
C15 0.260 -0.752 2.086 2.001 -1.050 0.705
C16 1.588 -0.348 2.304 2.623 -0.701 0.435
H17 1.775 2.382 0.328 -0.690 -0.515 0.262
H18 -0.608 1.740 -0.043 0.556 -0.894 0.204
H19 -2.517 0.362 0.679 0.137 -0.729 0.177
H20 -2.248 -1.077 1.720 -0.694 -0.521 0.702
H21 -3.024 -1.806 -0.478 2.183 0.735 -0.181
H22 -1.371 -2.344 -0.188 0.919 -0.887 0.143
H23 0.294 -1.771 -2.274 2.360 -2.553 0.195
H24 0.292 0.208 -4.144 1.280 0.222 -1.510
H25 -1.847 1.696 -3.526 -1.397 2.360 -0.820
H26 -0.093 -1.686 2.552 0.118 0.690 -0.070
H27 2.335 -0.975 2.967 -1.901 1.436 -1.297

# COCC(=O)O/N=C/CC#N

Energy above the relaxed shape: 0.381 eV

atom x y z Fx Fy Fz
C1 0.902 2.025 3.221 0.345 -0.472 -1.690
O2 0.903 0.588 3.252 -0.471 0.820 0.295
C3 0.048 0.039 2.304 0.591 -0.373 -0.666
C4 0.706 0.084 0.879 -4.640 -1.609 2.464
O5 1.697 0.563 0.566 3.602 1.529 -1.278
O6 -0.232 -0.543 0.087 0.834 -0.168 -1.459
N7 0.221 -0.562 -1.299 -1.699 -0.607 0.085
C8 -0.644 -1.238 -1.985 1.291 0.402 0.301
C9 -0.372 -1.336 -3.476 2.041 -0.904 1.976
C10 -1.492 -0.945 -4.212 -1.311 0.709 -1.166
N11 -2.424 -0.609 -4.798 -0.444 0.101 -0.248
H12 -0.096 2.455 3.337 -0.062 -0.238 -0.089
H13 1.510 2.347 4.025 0.575 0.240 0.771
H14 1.373 2.369 2.257 -0.585 -0.178 0.907
H15 -0.080 -1.033 2.569 -0.161 0.750 -0.211
H16 -0.936 0.556 2.225 0.512 -0.378 0.208
H17 -1.475 -1.781 -1.548 -0.088 0.236 0.080
H18 0.525 -0.744 -3.660 -0.210 0.179 -0.265
H19 -0.103 -2.367 -3.719 -0.120 -0.037 -0.013

# CC(=O)C/N=C/C=C/c1ccc(C#N)cc1

Energy above the relaxed shape: 0.459 eV

atom x y z Fx Fy Fz
C1 -4.983 -1.010 -0.550 0.032 -0.007 0.010
C2 -4.595 -0.502 -1.909 0.020 0.011 0.047
O3 -5.104 -0.905 -2.929 -0.022 -0.016 -0.047
C4 -3.538 0.593 -1.978 -0.017 -0.003 0.009
N5 -2.587 0.511 -0.892 0.050 -0.005 0.011
C6 -1.356 0.429 -1.216 -0.027 0.010 -0.048
C7 -0.317 0.340 -0.206 0.326 -0.035 0.296
C8 0.981 0.247 -0.542 1.411 -0.110 -0.014
C9 2.218 0.150 0.335 -8.038 0.701 3.324
C10 1.966 0.189 1.770 1.539 -0.136 -0.980
C11 3.068 0.111 2.602 -0.735 0.066 0.050
C12 4.349 0.000 2.052 0.399 -0.044 -0.521
C13 5.493 -0.077 2.915 -0.053 0.000 -0.082
N14 6.416 -0.139 3.611 0.043 -0.002 0.042
C15 4.515 -0.034 0.668 0.645 -0.043 0.718
C16 3.402 0.045 -0.155 4.450 -0.395 -2.359
H17 -5.208 -0.176 0.113 -0.003 0.005 0.004
H18 -5.835 -1.675 -0.641 -0.012 -0.004 -0.002
H19 -4.137 -1.536 -0.106 -0.016 0.011 -0.011
H20 -3.082 0.562 -2.972 0.005 -0.002 -0.012
H21 -4.083 1.537 -1.880 0.005 0.004 -0.001
H22 -1.033 0.426 -2.263 0.000 -0.001 -0.008
H23 -0.653 0.354 0.823 -0.008 0.002 -0.016
H24 1.234 0.236 -1.597 -0.145 0.014 -0.139
H25 0.983 0.278 2.210 -0.014 -0.002 -0.296
H26 2.949 0.137 3.675 0.024 -0.003 0.049
H27 5.506 -0.121 0.249 0.016 -0.001 0.022
H28 3.531 0.020 -1.228 0.124 -0.011 -0.045

# C=C[C@@H](OC/C=C/SC)C(C)=O

Energy above the relaxed shape: 0.164 eV

atom x y z Fx Fy Fz
C1 -2.589 -2.636 -0.765 0.011 0.048 0.004
C2 -2.402 -1.319 -0.723 0.014 -0.039 0.021
C3 -1.305 -0.646 0.053 -0.019 -0.007 -0.008
O4 -0.592 -1.608 0.790 0.002 0.011 -0.014
C5 0.180 -1.042 1.851 -0.003 -0.010 0.005
C6 1.365 -0.293 1.332 -0.132 0.066 0.066
C7 1.394 1.041 1.285 -1.868 1.368 0.885
S8 2.711 1.964 0.608 -0.081 0.033 0.044
C9 1.786 3.420 0.073 -0.004 -0.021 -0.027
C10 -0.461 0.125 -0.975 0.003 0.011 -0.005
C11 0.587 -0.633 -1.746 0.007 0.020 -0.006
O12 -0.716 1.289 -1.203 0.001 -0.022 0.006
H13 -1.953 -3.306 -0.205 0.002 0.001 0.000
H14 -3.390 -3.058 -1.352 -0.009 -0.008 -0.007
H15 -3.039 -0.646 -1.284 -0.004 0.004 -0.007
H16 -1.739 0.110 0.719 0.004 -0.002 -0.002
H17 -0.454 -0.382 2.451 0.011 0.001 -0.006
H18 0.478 -1.890 2.463 0.005 -0.006 0.005
H19 2.171 -0.873 0.898 0.002 0.027 -0.010
H20 0.482 1.682 1.716 2.051 -1.474 -0.968
H21 1.327 3.910 0.927 -0.008 -0.003 0.022
H22 1.032 3.142 -0.658 0.008 -0.001 0.010
H23 2.507 4.096 -0.378 0.020 0.015 -0.016
H24 0.672 -1.662 -1.412 -0.005 -0.016 0.004
H25 0.321 -0.605 -2.802 -0.001 -0.001 0.006
H26 1.542 -0.122 -1.625 -0.004 0.006 -0.001